Calculated conformers (gas phase, atoms numbered as in the SMILES, hydrogens last, ±0.1 kcal/mol):

**CC(=O)N[C@@H]1CCC=C[C@@H]1C**

conformer: shape | relative energy (kcal/mol)
1: C1-C2-N4-C5 175°; C2-N4-C5-C6 -82° | 0.00
2: C1-C2-N4-C5 -176°; C2-N4-C5-C6 -163° | 0.69
3: C1-C2-N4-C5 -9°; C2-N4-C5-C6 -89° | 2.54
4: C1-C2-N4-C5 7°; C2-N4-C5-C6 -120° | 2.65
5: C1-C2-N4-C5 13°; C2-N4-C5-C6 -153° | 3.06

**CC(=O)N[C@@H]1CCC=C[C@H]1C#N**

1: C1-C2-N4-C5 173°; C2-N4-C5-C6 65° | 0.00
2: C1-C2-N4-C5 -177°; C2-N4-C5-C6 -166° | 0.49
3: C1-C2-N4-C5 -175°; C2-N4-C5-C6 -78° | 0.87
4: C1-C2-N4-C5 175°; C2-N4-C5-C6 -82° | 1.04
5: C1-C2-N4-C5 0°; C2-N4-C5-C6 -130° | 3.18

**CC(=O)N[C@@H]1CCC=C[C@@H]1C(=O)O**

1: C1-C2-N4-C5 173°; C2-N4-C5-C6 -94°; C9-C10-C11-O12 -120°; C10-C11-O13-H26 -180°; hydrogen bond N4-H···O12 2.16 Å | 0.00
2: C1-C2-N4-C5 178°; C2-N4-C5-C6 -79°; C9-C10-C11-O12 -17°; C10-C11-O13-H26 177° | 1.02
3: C1-C2-N4-C5 -179°; C2-N4-C5-C6 -79°; C9-C10-C11-O12 166°; C10-C11-O13-H26 1°; hydrogen bond N4-H···O12 2.07 Å | 2.64
4: C1-C2-N4-C5 -180°; C2-N4-C5-C6 -79°; C9-C10-C11-O12 157°; C10-C11-O13-H26 -178° | 2.88
5: C1-C2-N4-C5 9°; C2-N4-C5-C6 -140°; C9-C10-C11-O12 -109°; C10-C11-O13-H26 -178° | 3.88